Isomers, computed (gas phase, 298.15 K, machine-learned potential, ±0.3 kcal/mol)

C11H12O4:

isomer,relative enthalpy (kcal/mol)
O=C(O)C[C@@H]1CC[C@@H](c2ccco2)C1=O,0.0
O=C(O)C[C@@H]1CC[C@H](c2ccco2)C1=O,1.0

C4H4F2O2:

isomer,relative enthalpy (kcal/mol)
O=C(F)CCC(=O)F,0.0
O=C1O[C@@H](F)C[C@@H]1F,17.2
O=C(O)/C=C/C(F)F,19.2
O=C(/C=C(\O)F)CF,25.5
O=C1OC[C@@H](F)[C@@H]1F,26.5
O=C1OC[C@@H]1C(F)F,29.0
O=CCC(=O)C(F)F,35.1
O=C(CF)C(=O)CF,43.8
O=C(C(F)F)[C@@H]1CO1,59.3

C6H15ClOSSi:

isomer,relative enthalpy (kcal/mol)
C[S@@](=O)[C@@H](Cl)C[Si](C)(C)C,0.0
C[S@@](=O)[C@H](Cl)C[Si](C)(C)C,0.6

C8H11FN6O3S:

isomer,relative enthalpy (kcal/mol)
N#C[C@@]1(N)C[C@H](F)CC[C@@H]1NS(=O)(=O)c1nnon1,0.0
N#C[C@@]1(N)C[C@H](F)CC[C@H]1NS(=O)(=O)c1nnon1,0.8
N#C[C@@]1(N)C[C@@H](F)CC[C@H]1NS(=O)(=O)c1nnon1,1.0
N#C[C@@]1(N)C[C@@H](F)CC[C@@H]1NS(=O)(=O)c1nnon1,1.5